Reaction enthalpies from bond strengths (calculated, gas phase, 298.15 K, bond dissociation enthalpies in kJ/mol, ±2 kJ/mol)

C#CCc1ccnc([N+](=O)[O-])n1 + chlorine, ClCl -> C#CCc1nc([N+](=O)[O-])ncc1Cl + hydrogen chloride, Cl: ΔH -104 kJ/mol
  broken: C-H in C#CCc1ccnc([N+](=O)[O-])n1 487, Cl-Cl in chlorine, ClCl 242
  formed: C-Cl in C#CCc1nc([N+](=O)[O-])ncc1Cl 402, H-Cl in hydrogen chloride, Cl 431

C#CCc1nccc(C(N)=O)n1 + hydrogen chloride, Cl -> C#CCc1ncc(Cl)c(C(N)=O)n1 + hydrogen, [H][H]: ΔH 90 kJ/mol
  broken: C-H in C#CCc1nccc(C(N)=O)n1 490, Cl-H in hydrogen chloride, Cl 431
  formed: C-Cl in C#CCc1ncc(Cl)c(C(N)=O)n1 396, H-H in hydrogen, [H][H] 435

C#Cc1ccnc(C2CC2)n1 + chlorine, ClCl -> chloroacetylene, C#CCl + Clc1ccnc(C2CC2)n1: ΔH -51 kJ/mol
  broken: C-C in C#Cc1ccnc(C2CC2)n1 551, Cl-Cl in chlorine, ClCl 242
  formed: C-Cl in chloroacetylene, C#CCl 459, C-Cl in Clc1ccnc(C2CC2)n1 385